Proton affinities, calculated (isolated molecules, 298.15 K, ±0.02 eV)

CC(=O)Nc1nccc(C=O)n1:

{"ion_formed": "CC(=[OH+])Nc1nccc(C=O)n1", "atom": "O", "proton_affinity_ev": 9.439}
{"ion_formed": "CC(=O)Nc1nccc(C=[OH+])n1", "atom": "O", "proton_affinity_ev": 8.290}

N#CC1NCCC1N:

{"ion_formed": "N#CC1[NH2+]CCC1N", "atom": "N", "proton_affinity_ev": 9.452}
{"ion_formed": "N#CC1NCCC1[NH3+]", "atom": "N", "proton_affinity_ev": 9.386}
{"ion_formed": "[NH+]#CC1NCCC1N", "atom": "N", "proton_affinity_ev": 8.509}

C=COC(C)C=CC(N)=O:

{"ion_formed": "C=COC(C)C=CC(N)=[OH+]", "atom": "O", "proton_affinity_ev": 9.214}
{"ion_formed": "C=C[OH+]C(C)C=CC(N)=O", "atom": "O", "proton_affinity_ev": 8.313}

NCNc1ccccc1:

{"ion_formed": "NC[NH2+]c1ccccc1", "atom": "N", "proton_affinity_ev": 9.641}
{"ion_formed": "[NH3+]CNc1ccccc1", "atom": "N", "proton_affinity_ev": 9.501}

NC1CCCC1Cl:

{"ion_formed": "[NH3+]C1CCCC1Cl", "atom": "N", "proton_affinity_ev": 9.509}

CCOC1COOC1:

{"ion_formed": "CC[OH+]C1COOC1", "atom": "O", "proton_affinity_ev": 8.303}
{"ion_formed": "CCOC1CO[OH+]C1", "atom": "O", "proton_affinity_ev": 8.076}